Conformers (computed, gas phase, atoms numbered as in the SMILES, hydrogens last, machine-learned potential, ±0.4 kJ/mol)

**CO[C@H](O)[C@H](n1nnc(C#N)n1)[N+](=O)[O-]**

| conformer | shape | ΔE (kJ/mol) |
| --- | --- | --- |
| 1 | C1-O2-C3-O4 -75°; O2-C3-O4-H20 -58°; O2-C3-C5-N6 -70°; C3-C5-N6-N7 151°; C3-C5-N13-O14 86° | 0.00 |
| 2 | C1-O2-C3-O4 -76°; O2-C3-O4-H20 -57°; O2-C3-C5-N6 -71°; C3-C5-N6-N7 -26°; C3-C5-N13-O14 -93° | 0.51 |
| 3 | C1-O2-C3-O4 -74°; O2-C3-O4-H20 -49°; O2-C3-C5-N6 76°; C3-C5-N6-N7 -19°; C3-C5-N13-O14 114°; hydrogen bond O4-H···N7 2.22 Å | 0.59 |
| 4 | C1-O2-C3-O4 -73°; O2-C3-O4-H20 125°; O2-C3-C5-N6 -65°; C3-C5-N6-N7 144°; C3-C5-N13-O14 -122° | 5.88 |
| 5 | C1-O2-C3-O4 -74°; O2-C3-O4-H20 124°; O2-C3-C5-N6 -66°; C3-C5-N6-N7 -29°; C3-C5-N13-O14 63° | 6.66 |

**C=C[C@H]1CCC(=O)[C@H](OC)C1**

| conformer | shape | ΔE (kJ/mol) |
| --- | --- | --- |
| 1 | C1-C2-C3-C4 119°; C6-C8-O9-C10 69° | 0.00 |
| 2 | C1-C2-C3-C4 -2°; C6-C8-O9-C10 69° | 1.42 |
| 3 | C1-C2-C3-C4 -136°; C6-C8-O9-C10 74° | 6.48 |
| 4 | C1-C2-C3-C4 12°; C6-C8-O9-C10 74° | 6.66 |
| 5 | C1-C2-C3-C4 120°; C6-C8-O9-C10 74° | 8.75 |

**C=C[C@H]1CCC(=O)[C@@H](OC)C1**

| conformer | shape | ΔE (kJ/mol) |
| --- | --- | --- |
| 1 | C1-C2-C3-C4 118°; C6-C8-O9-C10 -73° | 0.00 |
| 2 | C1-C2-C3-C4 -122°; C6-C8-O9-C10 -74° | 1.41 |
| 3 | C1-C2-C3-C4 113°; C6-C8-O9-C10 -69° | 6.76 |
| 4 | C1-C2-C3-C4 119°; C6-C8-O9-C10 71° | 8.49 |
| 5 | C1-C2-C3-C4 -3°; C6-C8-O9-C10 71° | 10.05 |

**CCC[C@](N)(O)OC(C)=O**

| conformer | shape | ΔE (kJ/mol) |
| --- | --- | --- |
| 1 | C1-C2-C3-C4 -178°; C2-C3-C4-N5 -180°; C3-C4-N5-H18 177°; C3-C4-O6-H20 -179°; C3-C4-O7-C8 173°; hydrogen bond O6-H···O10 2.02 Å | 0.00 |
| 2 | C1-C2-C3-C4 180°; C2-C3-C4-N5 64°; C3-C4-N5-H18 56°; C3-C4-O6-H20 -177°; C3-C4-O7-C8 173°; hydrogen bond O6-H···O10 2.02 Å | 0.01 |
| 3 | C1-C2-C3-C4 176°; C2-C3-C4-N5 64°; C3-C4-N5-H18 -176°; C3-C4-O6-H20 -179°; C3-C4-O7-C8 174°; hydrogen bond N5-H···O10 2.28 Å; hydrogen bond O6-H···O10 2.07 Å | 0.90 |
| 4 | C1-C2-C3-C4 -180°; C2-C3-C4-N5 -58°; C3-C4-N5-H18 -56°; C3-C4-O6-H20 180°; C3-C4-O7-C8 174°; hydrogen bond N5-H···O10 2.28 Å; hydrogen bond O6-H···O10 2.08 Å | 1.08 |
| 5 | C1-C2-C3-C4 177°; C2-C3-C4-N5 -63°; C3-C4-N5-H18 -59°; C3-C4-O6-H20 -60°; C3-C4-O7-C8 69°; hydrogen bond O6-H···O10 2.00 Å | 2.36 |

**O=C1OC[C@H](C(F)F)[C@H]1c1cccs1**

| conformer | shape | ΔE (kJ/mol) |
| --- | --- | --- |
| 1 | C4-C5-C6-F7 59°; C5-C9-C10-C11 -117° | 0.00 |
| 2 | C4-C5-C6-F7 -177°; C5-C9-C10-C11 125° | 1.75 |
| 3 | C4-C5-C6-F7 178°; C5-C9-C10-C11 -115° | 6.36 |

**O=C1OC[C@H](C(F)F)[C@@H]1c1cccs1**

| conformer | shape | ΔE (kJ/mol) |
| --- | --- | --- |
| 1 | C4-C5-C6-F7 -52°; C5-C9-C10-C11 -97° | 0.00 |
| 2 | C4-C5-C6-F7 173°; C5-C9-C10-C11 -81° | 1.52 |
| 3 | C4-C5-C6-F7 52°; C5-C9-C10-C11 -99° | 7.13 |
| 4 | C4-C5-C6-F7 170°; C5-C9-C10-C11 85° | 9.81 |
| 5 | C4-C5-C6-F7 73°; C5-C9-C10-C11 102° | 12.13 |